A relaxed molecule, calculated positions (Å). Atoms in no particular order

30
C9H16O4Si
H -0.075 0.079 -2.845
C -0.982 0.130 -2.247
H 2.061 3.590 1.791
H 2.134 0.864 3.425
H 1.180 3.642 0.267
H 0.378 -3.079 -0.708
H 1.216 -0.515 2.813
C -0.797 2.026 2.304
H 2.671 0.010 1.973
O -1.992 -1.534 -0.839
H -1.716 1.052 -0.436
C -0.337 -3.839 -1.013
C -1.357 -1.263 -1.821
O 0.920 -0.498 -0.419
O -0.945 -2.186 -2.728
C 1.764 2.997 0.925
C -0.801 1.019 -1.033
C -0.897 -3.540 -2.369
C 1.796 0.359 2.519
H 2.669 2.702 0.395
H 0.127 -4.820 -1.053
H -1.382 2.696 1.672
H -0.580 2.556 3.234
Si 0.783 1.501 1.462
H -1.784 0.506 -2.884
H -0.584 2.050 -1.324
C 0.316 0.526 -0.130
O -1.212 -4.342 -3.191
H -1.149 -3.850 -0.291
H -1.420 1.166 2.549

Bonds of each atom but hydrogen, with their lengths:
C2: H1 1.088, C13 1.504, C17 1.516, H25 1.091
C8: H22 1.091, H23 1.092, Si24 1.866, H30 1.090
O10: C13 1.200
C12: H6 1.087, C18 1.497, H21 1.086, H29 1.087
C13: C2 1.504, O10 1.200, O15 1.358
O14: C27 1.223
O15: C13 1.358, C18 1.402
C16: H3 1.091, H5 1.091, H20 1.089, Si24 1.868
C17: C2 1.516, H11 1.093, H26 1.093, C27 1.519
C18: C12 1.497, O15 1.402, O28 1.191
C19: H4 1.091, H7 1.089, H9 1.089, Si24 1.857
Si24: C8 1.866, C16 1.868, C19 1.857, C27 1.924
C27: O14 1.223, C17 1.519, Si24 1.924
O28: C18 1.191

Double bonds: O10=C13, O14=C27, C18=O28

SMILES: CC(=O)OC(=O)CCC(=O)[Si](C)(C)C

Atoms in the order of the SMILES: C12, C18, O28, O15, C13, O10, C2, C17, C27, O14, Si24, C19, C8, C16